## Proton affinities of N#Cc1ncccc1Br, calculated (isolated molecules, 298.15 K, machine-learned potential, ±0.5 kcal/mol)

| ion formed | atom | proton affinity (kcal/mol) |
| --- | --- | --- |
| N#Cc1[nH+]cccc1Br | N | 205.5 |
| [NH+]#Cc1ncccc1Br | N | 191.0 |